Effects of one substituent, computed (gas phase)

Length of the C:C bond

{"substituent": "cyclopropyl", "molecule": "CC(=O)c1csc(C2CC2)n1", "length_of_the_c_c_bond_angstrom": 1.366}
{"substituent": "methylsulfonyl", "molecule": "CC(=O)c1csc(S(C)(=O)=O)n1", "length_of_the_c_c_bond_angstrom": 1.372}
{"substituent": "nitro", "molecule": "CC(=O)c1csc([N+](=O)[O-])n1", "length_of_the_c_c_bond_angstrom": 1.372}
{"substituent": "benzyl", "molecule": "CC(=O)c1csc(Cc2ccccc2)n1", "length_of_the_c_c_bond_angstrom": 1.367}
{"substituent": "amino", "molecule": "CC(=O)c1csc(N)n1", "length_of_the_c_c_bond_angstrom": 1.361}
{"substituent": "trifluoromethyl", "molecule": "CC(=O)c1csc(C(F)(F)F)n1", "length_of_the_c_c_bond_angstrom": 1.369}
{"substituent": "acetyl", "molecule": "CC(=O)c1csc(C(C)=O)n1", "length_of_the_c_c_bond_angstrom": 1.373}
{"substituent": "bromo", "molecule": "CC(=O)c1csc(Br)n1", "length_of_the_c_c_bond_angstrom": 1.366}

Length of the C=O bond

{"substituent": "benzyl", "molecule": "CC(=O)OOCCc1ccccc1", "length_of_the_c_o_bond_angstrom": 1.194}
{"substituent": "4-methylphenyl", "molecule": "CC(=O)OOCc1ccc(C)cc1", "length_of_the_c_o_bond_angstrom": 1.194}
{"substituent": "H", "molecule": "COOC(C)=O", "length_of_the_c_o_bond_angstrom": 1.194}
{"substituent": "isopropyl", "molecule": "CC(=O)OOCC(C)C", "length_of_the_c_o_bond_angstrom": 1.194}
{"substituent": "methylsulfonyl", "molecule": "CC(=O)OOCS(C)(=O)=O", "length_of_the_c_o_bond_angstrom": 1.192}
{"substituent": "carbamoyl", "molecule": "CC(=O)OOCC(N)=O", "length_of_the_c_o_bond_angstrom": 1.197}
{"substituent": "dimethylphosphino", "molecule": "CC(=O)OOCP(C)C", "length_of_the_c_o_bond_angstrom": 1.196}
{"substituent": "carboxymethyl", "molecule": "CC(=O)OOCCC(=O)O", "length_of_the_c_o_bond_angstrom": 1.196}

Length of the N:O bond

{"substituent": "fluoromethyl", "molecule": "FCc1cc(-c2cccs2)no1", "length_of_the_n_o_bond_angstrom": 1.396}
{"substituent": "carbamoyl", "molecule": "NC(=O)c1cc(-c2cccs2)no1", "length_of_the_n_o_bond_angstrom": 1.389}
{"substituent": "formyl", "molecule": "O=Cc1cc(-c2cccs2)no1", "length_of_the_n_o_bond_angstrom": 1.382}
{"substituent": "H", "molecule": "c1csc(-c2ccon2)c1", "length_of_the_n_o_bond_angstrom": 1.389}
{"substituent": "4-aminophenyl", "molecule": "Nc1ccc(-c2cc(-c3cccs3)no2)cc1", "length_of_the_n_o_bond_angstrom": 1.391}
{"substituent": "hydroxymethyl", "molecule": "OCc1cc(-c2cccs2)no1", "length_of_the_n_o_bond_angstrom": 1.395}